Geometry and vibrations, calculated (isolated molecules, Å, at the energy minimum):

**CN(C)[C@H](O)[C@@H](O)C[SiH3], C5H15NO2Si**

24
CN(C)[C@H](O)[C@@H](O)C[SiH3]
C -0.876 1.783 0.640
C 0.384 1.523 -0.159
H 1.274 2.354 -1.648
H 0.156 -2.494 -1.529
H 1.856 -0.465 1.033
H -0.421 -0.192 2.591
H 1.222 -0.361 -2.581
N 0.144 -0.907 -0.103
C 1.377 -1.314 0.556
H 2.090 -1.765 -0.142
H -1.426 -1.739 -1.204
H 1.242 1.439 0.518
Si -1.495 0.433 1.794
C 0.274 0.238 -0.966
C -0.482 -2.044 -0.755
H -2.328 -0.590 1.134
O 1.415 0.202 -1.829
O 0.580 2.619 -1.036
H -0.693 -2.811 -0.011
H -2.389 1.122 2.758
H -0.720 2.682 1.240
H 1.131 -2.040 1.329
H -1.680 2.027 -0.061
H -0.636 0.301 -1.569

Harmonic vibrations (cm^-1): 65, 89, 97, 152, 206, 209, 254, 262, 273, 289, 318, 334, 408, 431, 453, 477, 516, 548, 627, 652, 768, 817, 886, 940, 974, 980, 1008, 1024, 1071, 1079, 1091, 1106, 1119, 1133, 1192, 1213, 1235, 1282, 1300, 1327, 1368, 1402, 1412, 1446, 1452, 1470, 1479, 1489, 1503, 1510, 1524, 2203, 2245, 2250, 2962, 3006, 3013, 3033, 3043, 3081, 3088, 3095, 3127, 3150, 3804, 3855
Zero-point energy: 534 kJ/mol
Entropy at 298.15 K (vibrations below 60 cm^-1 counted as 60): 439.4 J/(mol K)
Rotational constants (GHz): 1.422, 1.281, 0.801

**NC[C@H]1CC[C@H]1OC(F)(F)F, C6H10F3NO**

21
NC[C@H]1CC[C@H]1OC(F)(F)F
C 0.297 0.575 -0.522
H -0.332 -1.432 1.207
H 1.505 -1.218 -0.335
H 1.978 -0.244 1.899
C -0.681 -0.474 1.613
H -2.362 -0.371 0.465
C -0.674 -0.153 -2.531
F -1.704 -0.833 -3.004
H 2.449 0.128 -1.004
H 0.408 1.559 -0.973
O -0.758 -0.131 -1.198
H -2.642 -0.924 1.967
H -0.471 -0.486 2.684
F -0.699 1.071 -3.071
H 2.205 1.361 1.182
F 0.449 -0.737 -2.968
C 1.651 0.429 1.109
H -0.269 1.606 1.371
N -2.112 -0.248 1.437
C 0.121 0.660 1.003
C 1.640 -0.139 -0.330

Harmonic vibrations (cm^-1): 25, 83, 100, 128, 172, 210, 270, 291, 334, 362, 439, 473, 517, 605, 632, 685, 712, 779, 848, 858, 893, 908, 948, 978, 993, 1037, 1093, 1107, 1131, 1170, 1191, 1203, 1221, 1251, 1260, 1271, 1283, 1306, 1314, 1331, 1382, 1411, 1440, 1485, 1505, 1513, 1662, 2982, 3067, 3076, 3088, 3093, 3107, 3131, 3152, 3517, 3603
Zero-point energy: 440 kJ/mol
Entropy at 298.15 K (vibrations below 60 cm^-1 counted as 60): 425.9 J/(mol K)
Rotational constants (GHz): 1.707, 0.766, 0.613

**CCO[C@H](Cl)[Si@](CC(N)=O)([C@@H](C)CN)[C@@]1(C(N)=O)CCOC1, C13H26ClN3O4Si**

48
CCO[C@H](Cl)[Si@](CC(N)=O)([C@@H](C)CN)[C@@]1(C(N)=O)CCOC1
H 0.557 0.466 -2.451
O 1.008 2.127 -0.406
H -1.311 1.272 -1.165
H 1.226 5.170 -1.728
C 1.123 3.551 -0.333
C -2.054 1.095 -0.392
H -4.173 0.653 -0.337
H 2.041 3.803 0.201
H 2.296 -3.363 1.674
N 3.098 -1.900 -1.976
C 0.911 -1.082 -0.970
H -3.135 -1.644 0.699
H 0.629 -2.138 -0.845
H 0.225 3.816 -2.266
C -3.319 0.532 -1.014
H 0.715 -1.158 -3.128
C 0.360 -2.707 1.946
H 2.853 -1.306 -0.014
H 0.273 3.940 0.235
H -3.567 0.956 -1.984
H -0.769 -0.697 -2.313
C 0.314 -0.585 -2.290
H 0.348 -0.853 2.968
C -2.053 0.321 1.996
H 1.884 -1.194 2.173
N -2.353 -0.711 2.822
O -2.082 1.485 2.375
H 1.988 3.678 -2.290
H 0.340 2.077 1.535
C 2.451 -1.037 -0.993
H 2.873 -1.601 -2.915
Si 0.249 -0.254 0.582
C -1.638 -0.046 0.573
H 2.777 -0.012 -1.180
C -2.391 -1.283 -0.014
C 0.803 -1.281 2.074
Cl 2.602 1.463 1.620
O -0.813 -3.051 2.049
N 1.325 -3.607 1.637
H -2.208 2.016 0.166
H -2.040 -1.649 2.601
H -1.746 -2.117 -0.282
H -2.496 -0.467 3.787
C 0.943 1.505 0.824
H 2.757 -2.849 -1.886
O -3.028 -0.844 -1.203
C 1.141 4.085 -1.742
H 1.064 -4.575 1.580

Harmonic vibrations (cm^-1): 24, 35, 45, 54, 61, 66, 68, 76, 90, 94, 104, 116, 118, 140, 161, 170, 184, 195, 197, 211, 215, 250, 254, 265, 270, 290, 294, 312, 341, 352, 375, 382, 422, 448, 460, 486, 496, 539, 542, 591, 606, 628, 657, 662, 669, 694, 732, 769, 785, 794, 819, 824, 843, 848, 870, 888, 897, 904, 915, 954, 982, 1003, 1020, 1058, 1064, 1068, 1070, 1081, 1096, 1103, 1128, 1133, 1145, 1151, 1160, 1161, 1172, 1187, 1203, 1228, 1239, 1249, 1266, 1293, 1307, 1330, 1339, 1348, 1362, 1375, 1381, 1387, 1404, 1404, 1406, 1419, 1442, 1468, 1489, 1493, 1496, 1509, 1513, 1518, 1527, 1529, 1529, 1629, 1653, 1663, 1716, 1727, 2970, 2998, 3021, 3028, 3036, 3042, 3043, 3050, 3068, 3074, 3087, 3088, 3096, 3111, 3120, 3121, 3127, 3132, 3134, 3144, 3464, 3498, 3588, 3602, 3669, 3743
Zero-point energy: 1060 kJ/mol
Entropy at 298.15 K (vibrations below 60 cm^-1 counted as 60): 734.2 J/(mol K)
Rotational constants (GHz): 0.259, 0.228, 0.188

**CN(C)[C@H]1CC[C@]2(/N=N/c3cccnc3)CCCC[C@@H]12, C16H24N4**

44
CN(C)[C@H]1CC[C@]2(/N=N/c3cccnc3)CCCC[C@@H]12
N 0.707 0.667 -0.093
C -0.210 1.134 -1.152
H -1.070 2.690 0.114
C 1.633 0.726 -2.831
C -1.371 1.985 -0.656
H 2.921 1.527 4.907
H -2.800 -1.005 -0.993
H 1.594 -1.231 -3.740
H -1.542 0.279 -2.541
H 0.245 -0.200 -4.186
C -1.943 -0.448 -0.587
H -1.760 2.550 -1.503
C 1.814 -0.666 2.007
H 0.020 2.148 -3.011
H -2.858 -1.102 1.931
H 2.353 0.416 -2.072
H 2.199 1.185 -3.643
C 1.415 0.672 2.014
H 3.580 -0.856 4.721
H -1.448 -0.043 2.170
H 1.474 -1.311 1.209
H -0.549 -1.976 -2.709
N -1.310 -1.267 0.463
N 0.554 1.212 1.015
H -1.139 -2.896 -0.850
C 0.884 -0.500 -3.349
C -1.480 -2.679 0.158
H -2.534 -2.992 0.235
H 0.636 -1.548 -1.473
C 1.784 1.483 3.077
C -0.941 -0.106 -1.705
H -1.308 -1.768 2.469
H 1.451 2.511 3.109
C -2.419 0.965 -0.155
C 2.589 0.936 4.066
C 0.011 -1.146 -2.271
H -2.569 1.041 0.916
C -1.766 -1.023 1.819
H -0.892 -3.276 0.853
N 2.570 -1.202 2.964
C 2.956 -0.400 3.963
C 0.677 1.755 -2.230
H 1.228 2.601 -1.812
H -3.386 1.159 -0.617

Harmonic vibrations (cm^-1): 28, 40, 46, 69, 97, 119, 133, 163, 191, 245, 252, 257, 269, 288, 322, 333, 346, 376, 384, 404, 415, 435, 466, 472, 500, 511, 546, 581, 618, 638, 663, 719, 738, 747, 787, 819, 824, 838, 863, 891, 904, 931, 944, 949, 958, 960, 978, 1001, 1008, 1018, 1041, 1055, 1057, 1071, 1078, 1097, 1106, 1121, 1122, 1126, 1146, 1176, 1178, 1186, 1213, 1218, 1227, 1234, 1243, 1268, 1273, 1283, 1297, 1305, 1309, 1330, 1341, 1343, 1351, 1362, 1374, 1380, 1392, 1397, 1408, 1442, 1452, 1474, 1479, 1486, 1490, 1492, 1494, 1502, 1505, 1505, 1508, 1517, 1530, 1566, 1624, 1635, 2934, 2943, 2950, 2982, 3011, 3023, 3035, 3044, 3058, 3071, 3074, 3078, 3079, 3083, 3092, 3097, 3120, 3132, 3154, 3155, 3176, 3193, 3196, 3211
Zero-point energy: 1016 kJ/mol
Entropy at 298.15 K (vibrations below 60 cm^-1 counted as 60): 562.4 J/(mol K)
Rotational constants (GHz): 0.518, 0.265, 0.237

**C=CCNC(=O)Nc1ccc(F)cc1, C10H11FN2O**

25
C=CCNC(=O)Nc1ccc(F)cc1
C -0.175 0.824 0.318
C 1.032 -1.359 0.384
H 3.458 -3.742 0.176
H -1.539 2.900 0.900
N 0.838 -0.035 -0.047
H 2.996 -1.398 -0.487
C 0.341 -3.404 1.454
H -0.389 -3.983 2.000
C 2.249 -1.960 0.058
N -0.028 2.085 -0.226
F 1.805 -5.246 1.480
C -2.583 3.638 -2.048
H -3.357 3.418 -2.768
C 0.072 -2.090 1.086
C 2.518 -3.271 0.423
H 1.626 0.378 -0.512
H -2.689 1.778 -1.075
H -0.864 -1.629 1.348
C -1.146 3.013 -0.108
H -0.760 4.026 -0.217
O -1.092 0.530 1.060
C 1.553 -3.974 1.119
C -2.218 2.753 -1.122
H -2.119 4.615 -2.099
H 0.472 2.134 -1.098

Harmonic vibrations (cm^-1): 19, 27, 62, 68, 105, 136, 168, 265, 282, 328, 353, 372, 420, 424, 429, 456, 511, 522, 554, 641, 676, 713, 754, 766, 805, 815, 854, 873, 916, 941, 945, 961, 980, 1022, 1032, 1038, 1119, 1131, 1171, 1179, 1232, 1258, 1278, 1302, 1312, 1321, 1338, 1375, 1436, 1461, 1479, 1525, 1555, 1574, 1654, 1667, 1693, 1768, 3070, 3128, 3141, 3167, 3171, 3213, 3218, 3236, 3258, 3605, 3635
Zero-point energy: 520 kJ/mol
Entropy at 298.15 K (vibrations below 60 cm^-1 counted as 60): 482.7 J/(mol K)
Rotational constants (GHz): 2.525, 0.244, 0.234

**CN(CC#N)N=O, C3H5N3O**

12
CN(CC#N)N=O
N 1.026 0.540 -1.446
N -2.462 0.837 1.230
H 1.380 -0.936 1.252
H -1.239 -0.436 -1.414
H 0.685 0.655 1.629
C -1.786 0.246 0.503
C -0.894 -0.508 -0.384
C 1.211 0.072 0.874
H 2.163 0.541 0.645
O 0.356 0.511 -2.461
N 0.448 0.030 -0.352
H -0.889 -1.553 -0.076

Harmonic vibrations (cm^-1): 30, 106, 169, 242, 332, 344, 362, 372, 567, 700, 854, 946, 980, 1036, 1161, 1213, 1314, 1356, 1386, 1454, 1472, 1494, 1525, 1537, 2300, 3044, 3064, 3114, 3124, 3167
Zero-point energy: 232 kJ/mol
Entropy at 298.15 K (vibrations below 60 cm^-1 counted as 60): 357.5 J/(mol K)
Rotational constants (GHz): 4.557, 1.935, 1.516